Effects of one substituent, computed (gas phase, 298.15 K, ±0.5 kcal/mol)

**Bond dissociation enthalpy**

substituent: molecule; product; bond dissociation enthalpy (kcal/mol)
- H: CC=C=CCF; CC=C=[C]CF + [H]; 90.3
- 2-hydroxyethyl: OCCCC=C=CCF; OCCCC=C=[C]CF + [H]; 90.4
- phenyl: FCC=C=CCc1ccccc1; FC[C]=C=CCc1ccccc1 + [H]; 90.6
- aminomethyl: NCCC=C=CCF; NCCC=C=[C]CF + [H]; 90.8
- methyl: CCC=C=CCF; CCC=C=[C]CF + [H]; 90.9
- 2-oxopropyl: CC(=O)CCC=C=CCF; CC(=O)CCC=C=[C]CF + [H]; 91.3

- chloro: O=C(O)CNS(=O)(=O)c1cccc(Cl)c1; O=C(O)CNS(=O)(=O)c1[c]ccc(Cl)c1 + [H]; 113.9
- methyl: Cc1cccc(S(=O)(=O)NCC(=O)O)c1; Cc1cc[c]c(S(=O)(=O)NCC(=O)O)c1 + [H]; 114.5
- H: O=C(O)CNS(=O)(=O)c1ccccc1; O=C(O)CNS(=O)(=O)c1[c]cccc1 + [H]; 114.6
- carboxy: O=C(O)CNS(=O)(=O)c1cccc(C(=O)O)c1; O=C(O)CNS(=O)(=O)c1[c]ccc(C(=O)O)c1 + [H]; 114.7
- ethyl: CCc1cccc(S(=O)(=O)NCC(=O)O)c1; CCc1cc[c]c(S(=O)(=O)NCC(=O)O)c1 + [H]; 114.8
- isopropyl: CC(C)c1cccc(S(=O)(=O)NCC(=O)O)c1; CC(C)c1cc[c]c(S(=O)(=O)NCC(=O)O)c1 + [H]; 115.0
- acetamido: CC(=O)Nc1cccc(S(=O)(=O)NCC(=O)O)c1; CC(=O)Nc1cc[c]c(S(=O)(=O)NCC(=O)O)c1 + [H]; 115.1
- nitro: O=C(O)CNS(=O)(=O)c1cccc([N+](=O)[O-])c1; O=C(O)CNS(=O)(=O)c1[c]ccc([N+](=O)[O-])c1 + [H]; 115.1
- cyano: N#Cc1cccc(S(=O)(=O)NCC(=O)O)c1; N#Cc1cc[c]c(S(=O)(=O)NCC(=O)O)c1 + [H]; 115.1
- hydroxy: O=C(O)CNS(=O)(=O)c1cccc(O)c1; O=C(O)CNS(=O)(=O)c1[c]ccc(O)c1 + [H]; 115.4
- bromo: O=C(O)CNS(=O)(=O)c1cccc(Br)c1; O=C(O)CNS(=O)(=O)c1[c]ccc(Br)c1 + [H]; 115.4
- methylsulfonyl: CS(=O)(=O)c1cccc(S(=O)(=O)NCC(=O)O)c1; CS(=O)(=O)c1cc[c]c(S(=O)(=O)NCC(=O)O)c1 + [H]; 115.6

**Proton affinity**

substituent: molecule; product; proton affinity (kcal/mol)
- cyano: N#CC1CN(C#N)CCO1; N#CC1C[NH+](C#N)CCO1; 182.6
- trifluoromethyl: N#CN1CCOC(C(F)(F)F)C1; N#C[NH+]1CCOC(C(F)(F)F)C1; 184.2
- fluoro: N#CN1CCOC(F)C1; N#C[NH+]1CCOC(F)C1; 186.9
- methyl: CC1CN(C#N)CCO1; CC1C[NH+](C#N)CCO1; 190.7
- ethynyl: C#CC1CN(C#N)CCO1; C#CC1C[NH+](C#N)CCO1; 191.7
- formyl: N#CN1CCOC(C=O)C1; N#C[NH+]1CCOC(C=O)C1; 191.8
- isopropyl: CC(C)C1CN(C#N)CCO1; CC(C)C1C[NH+](C#N)CCO1; 192.2
- hydroxy: N#CN1CCOC(O)C1; N#C[NH+]1CCOC(O)C1; 193.5
- dimethylamino: CN(C)C1CN(C#N)CCO1; CN(C)C1C[NH+](C#N)CCO1; 197.4
- benzyl: N#CN1CCOC(Cc2ccccc2)C1; N#C[NH+]1CCOC(Cc2ccccc2)C1; 198.1
- hydroxymethyl: N#CN1CCOC(CO)C1; N#C[NH+]1CCOC(CO)C1; 198.6
- carbamoyl: N#CN1CCOC(C(N)=O)C1; N#C[NH+]1CCOC(C(N)=O)C1; 200.5